## Computed isomers of C16H27NO2 (isolated molecules, 298.15 K, from a machine-learned potential, ±0.8 kcal/mol)

| isomer | relative enthalpy (kcal/mol) |
| --- | --- |
| CO[C@H]1C[C@@H](C)[C@H]1C(=O)N[C@H]1CC[C@@H]2CCC[C@H]2C1 | 0.0 |
| C[C@H]1[C@H]2CCC[C@H]2C[C@H]1O[C@@H]1CC[C@@H]2COCN[C@@H]21 | 9.9 |
| CCO[C@H]1CC[C@H]2CO[C@H](/C=N/C3CCCC3)C[C@H]21 | 17.4 |
| CC(C)[C@H]1CC[C@H](O[C@H](c2ccno2)C(C)(C)C)C1 | 23.9 |